Bonds broken and formed (computed, gas phase, 298.15 K, bond dissociation enthalpies in kJ/mol, from a machine-learned potential, ±2 kJ/mol)

CP(C)(=O)c1ncccc1CN + Br (hydrogen bromide) -> NCBr + CP(C)(=O)c1ccccn1 (2-dimethylphosphorylpyridine)
Broken: C-C in CP(C)(=O)c1ncccc1CN 411.4, Br-H in Br (hydrogen bromide) 364.7
Formed: C-Br in NCBr 285.1, C-H in CP(C)(=O)c1ccccn1 (2-dimethylphosphorylpyridine) 483.0
ΔH = 776.1 - 768.1 = 8.0 kJ/mol

CP(C)c1cccnc1F + ClCl (chlorine) -> CP(C)c1cc(Cl)cnc1F + Cl (hydrogen chloride)
Broken: C-H in CP(C)c1cccnc1F 478.2, Cl-Cl in ClCl (chlorine) 242.0
Formed: C-Cl in CP(C)c1cc(Cl)cnc1F 404.5, H-Cl in Cl (hydrogen chloride) 431.1
ΔH = 720.2 - 835.6 = -115.4 kJ/mol